Bond strengths (calculated, isolated molecules, 298.15 K, some bonds left out, machine-learned potential, ±2 kJ/mol):

**C=CC1CCCC(NC(C)=O)O1**

bond,radicals formed,bond dissociation enthalpy (kJ/mol)
C-H,[CH]=CC1CCCC(NC(C)=O)O1 + hydrogen atom ([H]),466.7
C-H,C=[C]C1CCCC(NC(C)=O)O1 + hydrogen atom ([H]),459.0
N-H,C=CC1CCCC([N]C(C)=O)O1 + hydrogen atom ([H]),457.3
C-H,C=CC1CC[CH]C(NC(C)=O)O1 + hydrogen atom ([H]),423.1
C-H,C=CC1[CH]CCC(NC(C)=O)O1 + hydrogen atom ([H]),423.0
C-H,C=CC1C[CH]CC(NC(C)=O)O1 + hydrogen atom ([H]),413.8
C-C,vinyl radical ([CH]=C) + CC(=O)NC1CCC[CH]O1,412.5
C-H,[CH2]C(=O)NC1CCCC(C=C)O1 + hydrogen atom ([H]),412.4
C-N,C=CC1CCC[CH]O1 + CC([NH])=O,402.8
C-N,C=CC1CCCC([NH])O1 + acetyl radical (C[C]=O),397.7
C-H,C=CC1CCC[C](NC(C)=O)O1 + hydrogen atom ([H]),391.7
C-C,C=CC1CCCC(N[C]=O)O1 + methyl radical ([CH3]),368.9
C-H,C=C[C]1CCCC(NC(C)=O)O1 + hydrogen atom ([H]),342.9

**C=CC1CCCC(OC)O1**

bond,radicals formed,bond dissociation enthalpy (kJ/mol)
C-H,[CH]=CC1CCCC(OC)O1 + hydrogen atom ([H]),465.3
C-H,C=[C]C1CCCC(OC)O1 + hydrogen atom ([H]),459.3
C-H,C=CC1CC[CH]C(OC)O1 + hydrogen atom ([H]),423.8
C-H,C=CC1[CH]CCC(OC)O1 + hydrogen atom ([H]),421.2
C-H,C=CC1C[CH]CC(OC)O1 + hydrogen atom ([H]),416.6
C-C,vinyl radical ([CH]=C) + COC1CCC[CH]O1,413.0
C-H,[CH2]OC1CCCC(C=C)O1 + hydrogen atom ([H]),405.9
C-H,C=CC1CCC[C](OC)O1 + hydrogen atom ([H]),399.6
C-O,C=CC1CCC[CH]O1 + methoxy radical (C[O]),380.9
C-O,C=CC1CCCC([O])O1 + methyl radical ([CH3]),353.3
C-H,C=C[C]1CCCC(OC)O1 + hydrogen atom ([H]),343.9

**C=CC1CCCC(S(C)(=O)=O)O1**

bond,radicals formed,bond dissociation enthalpy (kJ/mol)
C-H,[CH]=CC1CCCC(S(C)(=O)=O)O1 + hydrogen atom ([H]),466.7
C-H,C=[C]C1CCCC(S(C)(=O)=O)O1 + hydrogen atom ([H]),460.0
C-H,[CH2]S(=O)(=O)C1CCCC(C=C)O1 + hydrogen atom ([H]),437.6
C-H,C=CC1[CH]CCC(S(C)(=O)=O)O1 + hydrogen atom ([H]),421.5
C-H,C=CC1C[CH]CC(S(C)(=O)=O)O1 + hydrogen atom ([H]),417.0
C-C,vinyl radical ([CH]=C) + CS(=O)(=O)C1CCC[CH]O1,415.5
C-H,C=CC1CCC[C](S(C)(=O)=O)O1 + hydrogen atom ([H]),397.3
C-H,C=C[C]1CCCC(S(C)(=O)=O)O1 + hydrogen atom ([H]),348.6
C-S,C=CC1CCCC([S](=O)=O)O1 + methyl radical ([CH3]),293.8
C-S,C=CC1CCC[CH]O1 + C[S](=O)=O,286.1

**C=CC1CCCC(SC)O1**

bond,radicals formed,bond dissociation enthalpy (kJ/mol)
C-H,[CH]=CC1CCCC(SC)O1 + hydrogen atom ([H]),470.3
C-H,C=[C]C1CCCC(SC)O1 + hydrogen atom ([H]),458.0
C-H,C=CC1[CH]CCC(SC)O1 + hydrogen atom ([H]),421.7
C-H,C=CC1C[CH]CC(SC)O1 + hydrogen atom ([H]),414.9
C-C,vinyl radical ([CH]=C) + CSC1CCC[CH]O1,414.1
C-H,C=CC1CC[CH]C(SC)O1 + hydrogen atom ([H]),413.7
C-H,[CH2]SC1CCCC(C=C)O1 + hydrogen atom ([H]),394.8
C-H,C=CC1CCC[C](SC)O1 + hydrogen atom ([H]),387.2
C-H,C=C[C]1CCCC(SC)O1 + hydrogen atom ([H]),342.1
C-S,C=CC1CCCC([S])O1 + methyl radical ([CH3]),313.5
C-S,C=CC1CCC[CH]O1 + C[S],301.1

**C=CC1CCCC([N+](=O)[O-])O1**

bond,radicals formed,bond dissociation enthalpy (kJ/mol)
C-H,[CH]=CC1CCCC([N+](=O)[O-])O1 + hydrogen atom ([H]),465.9
C-H,C=[C]C1CCCC([N+](=O)[O-])O1 + hydrogen atom ([H]),459.2
C-H,C=CC1[CH]CCC([N+](=O)[O-])O1 + hydrogen atom ([H]),422.6
C-H,C=CC1C[CH]CC([N+](=O)[O-])O1 + hydrogen atom ([H]),417.6
C-C,vinyl radical ([CH]=C) + O=[N+]([O-])C1CCC[CH]O1,415.6
C-H,C=C[C]1CCCC([N+](=O)[O-])O1 + hydrogen atom ([H]),345.1
C-N,C=CC1CCC[CH]O1 + O=[N+][O-],251.3

**C=CC1CCCCO1**

bond,radicals formed,bond dissociation enthalpy (kJ/mol)
C-H,[CH]=CC1CCCCO1 + hydrogen atom ([H]),466.3
C-H,C=[C]C1CCCCO1 + hydrogen atom ([H]),458.4
C-H,C=CC1[CH]CCCO1 + hydrogen atom ([H]),422.3
C-H,C=CC1CC[CH]CO1 + hydrogen atom ([H]),420.1
C-H,C=CC1C[CH]CCO1 + hydrogen atom ([H]),414.5
C-C,vinyl radical ([CH]=C) + [CH]1CCCCO1,410.1
C-H,C=CC1CCC[CH]O1 + hydrogen atom ([H]),402.6
C-H,C=C[C]1CCCCO1 + hydrogen atom ([H]),341.7